# Electron affinities of radicals, computed (isolated molecules, 298.15 K, from a machine-learned potential, ±1.8 kJ/mol)

radical: anion | electron affinity (kJ/mol)
- C=C(C)C1CC[N]1: C=C(C)C1CC[N-]1 | 80